# Vibrations (computed, gas phase, harmonic)

## C[S@](=O)[C@@H]1CC[C@H](OC(F)(F)F)CC1, C8H13F3O2S

Vibrational wavenumbers, cm⁻¹: 27, 42, 45, 80, 144, 159, 175, 191, 216, 291, 295, 347, 349, 358, 390, 444, 452, 468, 504, 572, 631, 654, 696, 708, 784, 792, 854, 869, 901, 923, 948, 950, 961, 1020, 1031, 1065, 1089, 1101, 1107, 1128, 1178, 1189, 1207, 1213, 1266, 1286, 1311, 1324, 1330, 1333, 1375, 1379, 1384, 1387, 1408, 1429, 1456, 1474, 1480, 1492, 1494, 1510, 3019, 3039, 3043, 3044, 3047, 3050, 3093, 3099, 3103, 3109, 3117, 3152, 3159
Zero-point energy: 134.0 kcal/mol
Entropy at 298.15 K (vibrations below 60 cm^-1 counted as 60): 495.6 J/(mol K)
Rotational constants (GHz): 1.444, 0.268, 0.261

## C[S@@](=O)[C@@H]1CC[C@@H]([S@](C)=O)CC1, C8H16O2S2

Vibrational wavenumbers, cm⁻¹: 37, 53, 61, 134, 135, 179, 197, 219, 223, 243, 251, 291, 302, 345, 384, 409, 450, 459, 503, 506, 702, 702, 714, 760, 803, 843, 908, 916, 942, 944, 945, 960, 1007, 1014, 1049, 1073, 1093, 1106, 1120, 1122, 1170, 1190, 1234, 1241, 1309, 1310, 1312, 1327, 1334, 1338, 1378, 1379, 1388, 1402, 1453, 1453, 1479, 1480, 1492, 1497, 1503, 1511, 3027, 3027, 3032, 3033, 3043, 3044, 3048, 3049, 3083, 3083, 3098, 3100, 3153, 3153, 3163, 3163
Zero-point energy: 148.1 kcal/mol
Entropy at 298.15 K (vibrations below 60 cm^-1 counted as 60): 489.4 J/(mol K)
Rotational constants (GHz): 1.979, 0.312, 0.298